Proton affinities (calculated, isolated molecules, 298.15 K, ±2 kJ/mol):

**CN1CCN(C#N)CC1**

| ion formed | atom | proton affinity (kJ/mol) |
| --- | --- | --- |
| C[NH+]1CCN(C#N)CC1 | N | 911.2 |
| CN1CCN(C#[NH+])CC1 | N | 871.1 |
| CN1CC[NH+](C#N)CC1 | N | 812.8 |

**CN1CCN(C)CC1**

| ion formed | atom | proton affinity (kJ/mol) |
| --- | --- | --- |
| CN1CC[NH+](C)CC1 | N | 964.4 |